# Bond dissociation enthalpies (calculated, gas phase, 298.15 K, some bonds left out, ±0.02 eV)

## Nc1ccc(CC(=O)OO)cc1

bond: radicals formed, bond dissociation enthalpy (eV)
- C-H: Nc1[c]cc(CC(=O)OO)cc1 + hydrogen atom ([H]), 4.917
- C-H: Nc1c[c]c(CC(=O)OO)cc1 + hydrogen atom ([H]), 4.897
- C-N: amino radical ([NH2]) + O=C(Cc1cc[c]cc1)OO, 4.541
- C-C: Nc1cc[c]cc1 + [CH2]C(=O)OO, 4.328
- O-H: Nc1ccc(CC(=O)O[O])cc1 + hydrogen atom ([H]), 4.200
- N-H: [NH]c1ccc(CC(=O)OO)cc1 + hydrogen atom ([H]), 3.964
- C-O: Nc1ccc(C[C]=O)cc1 + [O]O, 3.581
- C-H: Nc1ccc([CH]C(=O)OO)cc1 + hydrogen atom ([H]), 3.525
- O-O: Nc1ccc(CC([O])=O)cc1 + hydroxyl radical ([OH]), 1.977

## O=C(CBr)OO

- O-H: [O]OC(=O)CBr + hydrogen atom ([H]), 4.208
- C-H: O=C([CH]Br)OO + hydrogen atom ([H]), 4.025
- C-O: O=[C]CBr + [O]O, 3.418
- C-Br: [CH2]C(=O)OO + bromine atom ([Br]), 2.669
- O-O: [O]C(=O)CBr + hydroxyl radical ([OH]), 1.956

## O=C(CC(F)(F)F)OO

- C-F: O=C(C[C](F)F)OO + fluorine atom ([F]), 5.483
- C-H: O=C([CH]C(F)(F)F)OO + hydrogen atom ([H]), 4.348
- O-H: [O]OC(=O)CC(F)(F)F + hydrogen atom ([H]), 4.193
- C-C: [CH2]C(=O)OO + F[C](F)F, 3.981
- C-O: O=[C]CC(F)(F)F + [O]O, 3.510
- O-O: [O]C(=O)CC(F)(F)F + hydroxyl radical ([OH]), 2.007